## Calculated reaction thermochemistry (isolated molecules, 298.15 K, machine-learned potential, ±0.03 eV)

reaction	heat of reaction (eV)
O=S1CCc2[nH]nc(F)c21 + water, O -> Fc1n[nH]c2c1SCC2 + hydrogen peroxide, OO	2.224
Fc1nc(C(F)(F)Cl)ns1 + hydrogen chloride, Cl -> Fc1nc(C(F)F)ns1 + chlorine, ClCl	1.177